Conformers of O=S(=O)(N[C@H]1CCOC1)[C@@H]1CC[C@H]2Oc3nscc3[C@H]21 (calculated, gas phase, atoms numbered as in the SMILES, hydrogens last, ±0.1 kcal/mol)

conformer,shape,ΔE (kcal/mol)
1,O1-S2-N4-C5 -14°; S2-N4-C5-C6 -176°; O1-S2-C10-C11 -70°,0.00
2,O1-S2-N4-C5 -17°; S2-N4-C5-C6 78°; O1-S2-C10-C11 -61°,1.04
3,O1-S2-N4-C5 16°; S2-N4-C5-C6 162°; O1-S2-C10-C11 180°,1.12
4,O1-S2-N4-C5 8°; S2-N4-C5-C6 73°; O1-S2-C10-C11 174°,1.93
5,O1-S2-N4-C5 -18°; S2-N4-C5-C6 81°; O1-S2-C10-C11 -61°,2.24